Reaction thermochemistry (computed, isolated molecules, 298.15 K, machine-learned potential, ±3 kJ/mol)

reaction	type	reaction enthalpy (kJ/mol)	ΔG (kJ/mol)	log10 K
NCC1=CCCS1(=O)=O + Br (hydrogen bromide) -> NCC1C(Br)CCS1(=O)=O	addition of hydrogen bromide to the C=C bond	-72	-22	3.8
NCC1=CCCS1(=O)=O + Cl (hydrogen chloride) -> NCC1C(Cl)CCS1(=O)=O	addition of hydrogen chloride to the C=C bond	-63	-13	2.4
NCC1=CCCS1(=O)=O + ClCl (chlorine) -> NC(Cl)C1=CCCS1(=O)=O + Cl (hydrogen chloride)	chlorination of a saturated carbon	-131	-126	22.1
NCC1=CCCS1(=O)=O + ClCl (chlorine) -> NCC1=CCC(Cl)S1(=O)=O + Cl (hydrogen chloride)	chlorination of a saturated carbon	-103	-99	17.4
CS(=O)(=O)C1CC1Br -> CS(=O)(=O)C1=CC1 + Br (hydrogen bromide)	loss of hydrogen bromide	190	141	-24.7
CS(=O)(=O)C1CC1Br + [H][H] (hydrogen) -> CS(=O)(=O)CCCBr	opening of the three-membered ring with hydrogen	-159	-124	21.7
CS(=O)(=O)C1CC1Br -> CS(=O)(=O)C1C=C1 + Br (hydrogen bromide)	loss of hydrogen bromide	161	114	-20.0
CS(=O)(=O)C1CC1Br + N (ammonia) -> CS(=O)(=O)C1CC1N + Br (hydrogen bromide)	exchange of bromine for amino	1	4	-0.7
OCCC(Br)CC1CC1 + ClCl (chlorine) -> OCCC(Cl)(Br)CC1CC1 + Cl (hydrogen chloride)	chlorination of a saturated carbon	-110	-103	18.1
OCCC(Br)CC1CC1 + C (methane) -> CCC(Br)CC1CC1 + CO (methanol)	exchange of groups with methane	25	17	-3.0
OCCC(Br)CC1CC1 + [H][H] (hydrogen) -> CCCCC(Br)CCO	opening of the three-membered ring with hydrogen	-147	-114	19.9
OCCC(Br)CC1CC1 + N (ammonia) -> NC(CCO)CC1CC1 + Br (hydrogen bromide)	exchange of bromine for amino	16	21	-3.6
CC(=O)ONC(=S)NC(C)C + ClCl (chlorine) -> CC(=O)ONC(=S)NC(C)CCl + Cl (hydrogen chloride)	chlorination of a saturated carbon	-117	-113	19.8
CC(=O)ONC(=S)NC(C)C + C (methane) -> CC (ethane) + CC(C)NC(=S)NOC=O	exchange of groups with methane	45	44	-7.7
CC(=O)ONC(=S)NC(C)C + C (methane) -> CC (ethane) + CCNC(=S)NOC(C)=O	exchange of groups with methane	24	19	-3.4
CC(=O)ONC(=S)NC(C)C + ClCl (chlorine) -> CC(C)NC(=S)NOC(=O)CCl + Cl (hydrogen chloride)	chlorination of a saturated carbon	-96	-90	15.8
COc1cccc(NCCl)c1 + O[N+](=O)[O-] (nitric acid) -> COc1ccc([N+](=O)[O-])c(NCCl)c1 + O (water)	nitration of the aromatic ring with nitric acid	-138	-130	22.7
COc1cccc(NCCl)c1 + O[N+](=O)[O-] (nitric acid) -> COc1cc(NCCl)ccc1[N+](=O)[O-] + O (water)	nitration of the aromatic ring with nitric acid	-108	-101	17.7
COc1cccc(NCCl)c1 + ClCl (chlorine) -> COc1ccc(Cl)c(NCCl)c1 + Cl (hydrogen chloride)	chlorination of the aromatic ring	-125	-123	21.5
COc1cccc(NCCl)c1 + O (water) -> COc1cccc(NCO)c1 + Cl (hydrogen chloride)	exchange of chlorine for hydroxyl	18	20	-3.6
CC(=O)C[SiH2]OCc1ccc(C#N)cc1 + ClCl (chlorine) -> CC(=O)C[SiH2]OCc1ccc(C#N)c(Cl)c1 + Cl (hydrogen chloride)	chlorination of the aromatic ring	-117	-114	19.9
CC(=O)C[SiH2]OCc1ccc(C#N)cc1 + O[N+](=O)[O-] (nitric acid) -> CC(=O)C[SiH2]OCc1ccc(C#N)c([N+](=O)[O-])c1 + O (water)	nitration of the aromatic ring with nitric acid	-102	-94	16.5
CC(=O)C[SiH2]OCc1ccc(C#N)cc1 + ClCl (chlorine) -> CC(=O)C(Cl)[SiH2]OCc1ccc(C#N)cc1 + Cl (hydrogen chloride)	chlorination of a saturated carbon	-105	-102	17.9
CC(=O)C[SiH2]OCc1ccc(C#N)cc1 + O (water) -> CC(=O)C[SiH2]OCc1ccc(C(N)=O)cc1	addition of water to the C≡N bond	-77	-28	4.9
OCCC=NCOC(F)(F)F + ClCl (chlorine) -> OC(Cl)CC=NCOC(F)(F)F + Cl (hydrogen chloride)	chlorination of a saturated carbon	-135	-131	23.0
OCCC=NCOC(F)(F)F -> O=CCC=NCOC(F)(F)F + [H][H] (hydrogen)	loss of hydrogen from the alcohol	84	45	-7.8
OCCC=NCOC(F)(F)F + [H][H] (hydrogen) -> OCCCNCOC(F)(F)F	hydrogenation of the C=N bond	-94	-56	9.9
OCCC=NCOC(F)(F)F + ClCl (chlorine) -> OCCC=NC(Cl)OC(F)(F)F + Cl (hydrogen chloride)	chlorination of a saturated carbon	-114	-111	19.4
CS(=O)(=O)CNC(=O)C(CO)C[N+](=O)[O-] + ClCl (chlorine) -> CS(=O)(=O)CNC(=O)C(CO)C(Cl)[N+](=O)[O-] + Cl (hydrogen chloride)	chlorination of a saturated carbon	-96	-93	16.2
CS(=O)(=O)CNC(=O)C(CO)C[N+](=O)[O-] -> CS(=O)(=O)CNC(=O)C(C=O)C[N+](=O)[O-] + [H][H] (hydrogen)	loss of hydrogen from the alcohol	91	51	-8.9
CS(=O)(=O)CNC(=O)C(CO)C[N+](=O)[O-] -> C=C(C[N+](=O)[O-])C(=O)NCS(C)(=O)=O + O (water)	loss of water	43	-7	1.3
CS(=O)(=O)CNC(=O)C(CO)C[N+](=O)[O-] + O (water) -> CS(=O)(=O)CN + O=C(O)C(CO)C[N+](=O)[O-]	hydrolysis of the C(=O)-N bond	36	24	-4.1
OB(O)C=Cc1ccc(F)cc1 + O[N+](=O)[O-] (nitric acid) -> O=[N+]([O-])c1cc(F)ccc1C=CB(O)O + O (water)	nitration of the aromatic ring with nitric acid	-105	-98	17.1
OB(O)C=Cc1ccc(F)cc1 + [H][H] (hydrogen) -> OB(O)CCc1ccc(F)cc1	hydrogenation of the C=C bond	-102	-64	11.2
OB(O)C=Cc1ccc(F)cc1 + O (water) -> OB(O)C(O)Cc1ccc(F)cc1	addition of water to the C=C bond	-25	24	-4.1
OB(O)C=Cc1ccc(F)cc1 + O[N+](=O)[O-] (nitric acid) -> O=[N+]([O-])c1cc(C=CB(O)O)ccc1F + O (water)	nitration of the aromatic ring with nitric acid	-97	-91	16.0
CC(=O)OC(C)c1ccc(C#N)cc1 + O (water) -> CC(=O)OC(C)c1ccc(C(N)=O)cc1	addition of water to the C≡N bond	-73	-25	4.4
CC(=O)OC(C)c1ccc(C#N)cc1 + O (water) -> CC(=O)O (acetic acid) + CC(O)c1ccc(C#N)cc1	hydrolysis of the C(=O)-O bond	14	7	-1.2
CC(=O)OC(C)c1ccc(C#N)cc1 + ClCl (chlorine) -> CC(=O)OC(C)c1ccc(C#N)cc1Cl + Cl (hydrogen chloride)	chlorination of the aromatic ring	-117	-114	20.0
CC(=O)OC(C)c1ccc(C#N)cc1 + O[N+](=O)[O-] (nitric acid) -> CC(=O)OC(C)c1ccc(C#N)cc1[N+](=O)[O-] + O (water)	nitration of the aromatic ring with nitric acid	-107	-99	17.3
CC(=O)CC(=O)Nc1cccc([N+](=O)[O-])c1 + O (water) -> CC(O)(O)CC(=O)Nc1cccc([N+](=O)[O-])c1	hydration of the carbonyl group	-29	24	-4.1
CC(=O)CC(=O)Nc1cccc([N+](=O)[O-])c1 + NO (hydroxylamine) -> CC(CC(=O)Nc1cccc([N+](=O)[O-])c1)=NO + O (water)	oxime formation	-50	-40	7.0
CC(=O)CC(=O)Nc1cccc([N+](=O)[O-])c1 + C#N (hydrogen cyanide) -> CC(O)(C#N)CC(=O)Nc1cccc([N+](=O)[O-])c1	addition of hydrogen cyanide to the carbonyl group	-45	7	-1.2
CC(=O)CC(=O)Nc1cccc([N+](=O)[O-])c1 + ClCl (chlorine) -> CC(=O)C(Cl)C(=O)Nc1cccc([N+](=O)[O-])c1 + Cl (hydrogen chloride)	chlorination of a saturated carbon	-98	-94	16.5